Conformers, calculated (isolated molecules, atoms numbered as in the SMILES, hydrogens last, ±0.4 kJ/mol)

C[S@](=O)[C@@H](N)C(=O)NCCCO:

conformer	shape	ΔE (kJ/mol)
1	C1-S2-C4-N5 -77°; S2-C4-N5-H17 -35°; S2-C4-C6-O7 -113°; C4-C6-N8-C9 -171°; C6-N8-C9-C10 -95°; hydrogen bond N8-H···O3 2.11 Å; hydrogen bond O12-H···O7 1.96 Å	0.0
2	C1-S2-C4-N5 61°; S2-C4-N5-H17 49°; S2-C4-C6-O7 74°; C4-C6-N8-C9 158°; C6-N8-C9-C10 -85°; hydrogen bond N8-H···O12 2.11 Å; hydrogen bond O12-H···O3 1.90 Å	8.3
3	C1-S2-C4-N5 -79°; S2-C4-N5-H17 -34°; S2-C4-C6-O7 -111°; C4-C6-N8-C9 -166°; C6-N8-C9-C10 161°; hydrogen bond N8-H···O3 2.15 Å	13.0
4	C1-S2-C4-N5 154°; S2-C4-N5-H17 -59°; S2-C4-C6-O7 40°; C4-C6-N8-C9 -178°; C6-N8-C9-C10 -78°	14.5
5	C1-S2-C4-N5 154°; S2-C4-N5-H17 -58°; S2-C4-C6-O7 37°; C4-C6-N8-C9 -180°; C6-N8-C9-C10 -80°	16.4

O[C@H]1CC[C@H](/C=N/c2cccc3c2CCSCC3)C1:

conformer	shape	ΔE (kJ/mol)
1	H20-O1-C2-C3 59°; C4-C5-C6-N7 -7°; C6-N7-C8-C9 48°	0.0
2	H20-O1-C2-C3 -63°; C4-C5-C6-N7 -109°; C6-N7-C8-C9 52°	2.9
3	H20-O1-C2-C3 -173°; C4-C5-C6-N7 -105°; C6-N7-C8-C9 54°	12.7
4	H20-O1-C2-C3 62°; C4-C5-C6-N7 126°; C6-N7-C8-C9 -51°	14.7
5	H20-O1-C2-C3 63°; C4-C5-C6-N7 126°; C6-N7-C8-C9 -50°	18.2

O[C@H]1CC[C@@H](/C=N\c2cccc3c2CCSCC3)C1:

conformer	shape	ΔE (kJ/mol)
1	H20-O1-C2-C3 62°; C4-C5-C6-N7 -117°; C6-N7-C8-C9 81°	0.0
2	H20-O1-C2-C3 62°; C4-C5-C6-N7 -106°; C6-N7-C8-C9 -90°	2.8
3	H20-O1-C2-C3 -178°; C4-C5-C6-N7 -108°; C6-N7-C8-C9 -89°	3.7
4	H20-O1-C2-C3 68°; C4-C5-C6-N7 -125°; C6-N7-C8-C9 -79°	6.4
5	H20-O1-C2-C3 175°; C4-C5-C6-N7 -130°; C6-N7-C8-C9 -73°	7.7

N[C@H]1NC(=O)[C@@H]1CCl:

conformer	shape	ΔE (kJ/mol)
1	H9-N1-C2-N3 -42°; C4-C6-C7-Cl8 -53°	0.0
2	H9-N1-C2-N3 77°; C4-C6-C7-Cl8 -170°	2.7
3	H9-N1-C2-N3 174°; C4-C6-C7-Cl8 -53°	4.8
4	H9-N1-C2-N3 81°; C4-C6-C7-Cl8 -169°	8.7
5	H9-N1-C2-N3 -44°; C4-C6-C7-Cl8 80°	9.6

C(=C/[C@H]1C[C@H]2CCCC[C@H]2S1)/c1nnns1:

conformer	shape	ΔE (kJ/mol)
1	C1-C2-C3-C4 152°; C2-C1-C12-N13 -171°; C4 on C5 equatorial; S11 on C10 axial	0.0
2	C1-C2-C3-C4 86°; C2-C1-C12-N13 -14°; C4 on C5 equatorial; S11 on C10 axial	0.4
3	C1-C2-C3-C4 85°; C2-C1-C12-N13 176°; C4 on C5 equatorial; S11 on C10 axial	0.9

C(=C/[C@H]1C[C@H]2CCCC[C@@H]2S1)/c1nnns1:

conformer	shape	ΔE (kJ/mol)
1	C1-C2-C3-C4 101°; C2-C1-C12-N13 -22°; C4 on C5 equatorial; S11 on C10 equatorial	0.0
2	C1-C2-C3-C4 106°; C2-C1-C12-N13 -21°; C4 on C5 equatorial; S11 on C10 equatorial	0.0
3	C1-C2-C3-C4 146°; C2-C1-C12-N13 -167°; C4 on C5 equatorial; S11 on C10 equatorial	0.5